Computed conformers (isolated molecules, atoms numbered as in the SMILES, hydrogens last, machine-learned potential, ±0.4 kJ/mol)

C[C@](C(=O)O)(c1nnc[nH]1)N(N)C[C@H]1CCSC[C@H]2S[C@H]2C1:

| conformer | shape | ΔE (kJ/mol) |
| --- | --- | --- |
| 1 | C1-C2-C3-O4 -91°; C2-C3-O5-H26 9°; C1-C2-C6-N7 -75°; C1-C2-N11-N12 51°; C2-N11-N12-H29 44°; hydrogen bond N10-H···O4 2.05 Å; hydrogen bond N12-H···N7 2.22 Å | 0.0 |
| 2 | C1-C2-C3-O4 -85°; C2-C3-O5-H26 6°; C1-C2-C6-N7 -91°; C1-C2-N11-N12 174°; C2-N11-N12-H29 66°; hydrogen bond N10-H···O4 2.07 Å | 2.1 |
| 3 | C1-C2-C3-O4 111°; C2-C3-O5-H26 -23°; C1-C2-C6-N7 67°; C1-C2-N11-N12 71°; C2-N11-N12-H29 163°; hydrogen bond O5-H···N7 1.73 Å | 10.2 |
| 4 | C1-C2-C3-O4 -82°; C2-C3-O5-H26 -175°; C1-C2-C6-N7 -95°; C1-C2-N11-N12 179°; C2-N11-N12-H29 -49°; hydrogen bond N10-H···O4 2.08 Å | 11.3 |
| 5 | C1-C2-C3-O4 -5°; C2-C3-O5-H26 177°; C1-C2-C6-N7 3°; C1-C2-N11-N12 -70°; C2-N11-N12-H29 -76° | 15.5 |

C[C@](C(=O)O)(c1nnc[nH]1)N(N)C[C@H]1CCSC[C@H]2S[C@@H]2C1:

| conformer | shape | ΔE (kJ/mol) |
| --- | --- | --- |
| 1 | C1-C2-C3-O4 -103°; C2-C3-O5-H26 6°; C1-C2-C6-N7 -70°; C1-C2-N11-N12 -57°; C2-N11-N12-H29 -152°; hydrogen bond N10-H···O4 1.96 Å | 0.0 |
| 2 | C1-C2-C3-O4 -110°; C2-C3-O5-H26 172°; C1-C2-C6-N7 -76°; C1-C2-N11-N12 46°; C2-N11-N12-H29 -161°; hydrogen bond N10-H···O4 2.00 Å | 3.6 |
| 3 | C1-C2-C3-O4 -45°; C2-C3-O5-H26 10°; C1-C2-C6-N7 -117°; C1-C2-N11-N12 -175°; C2-N11-N12-H29 -78° | 9.4 |
| 4 | C1-C2-C3-O4 -91°; C2-C3-O5-H26 10°; C1-C2-C6-N7 -84°; C1-C2-N11-N12 45°; C2-N11-N12-H29 -164°; hydrogen bond N10-H···O4 2.05 Å | 16.9 |
| 5 | C1-C2-C3-O4 -5°; C2-C3-O5-H26 178°; C1-C2-C6-N7 1°; C1-C2-N11-N12 62°; C2-N11-N12-H29 76° | 18.4 |